Tautomers, calculated (isolated molecules, 298.15 K, machine-learned potential, ±1.5 kJ/mol)

tautomer A	tautomer B	ΔH (A to B) (kJ/mol)	ΔG (A to B) (kJ/mol)
C=C(O)OCC(C)Br	CC(=O)OCC(C)Br	-108.8	-110.2
CC(Br)=C(N)O	CC(Br)C(N)=O	-93.3	-91.3
CC(Br)C(=N)O	CC(Br)C(N)=O	-51.9	-53.3
COC(O)=C(C)Br	COC(=O)C(C)Br	-102.5	-101.2
C=C(O)CC(Br)SC	CSC(Br)CC(C)=O	-47.9	-50.3
CSC(Br)C=C(C)O	CSC(Br)CC(C)=O	-37.3	-41.0
NC(O)=C(Br)CO	NC(=O)C(Br)CO	-95.8	-93.6
N=C(O)C(Br)CO	NC(=O)C(Br)CO	-58.1	-59.8
NCCC(Br)=C(O)O	NCCC(Br)C(=O)O	-78.2	-78.2
[O-][N+](O)=CC(O)Br	O=[N+]([O-])CC(O)Br	-60.3	-56.7
C=C(O)CCC(C)C#N	CC(=O)CCC(C)C#N	-50.4	-52.9
CC(O)=CCC(C)C#N	CC(=O)CCC(C)C#N	-49.7	-50.1
CC(C#N)C=C(O)O	CC(C#N)CC(=O)O	-103.1	-103.9
CC(C#N)C=[N+]([O-])O	CC(C#N)C[N+](=O)[O-]	-48.8	-48.5
CC(C#N)=[N+]([O-])O	CC(C#N)[N+](=O)[O-]	-31.7	-30.4
CC(C)C(C#N)C=CO	CC(C)C(C#N)CC=O	-31.3	-33.5